Computed conformers (gas phase, atoms numbered as in the SMILES, hydrogens last, from a machine-learned potential, ±0.1 kcal/mol):

**N#C/C(O)=C\C(=O)CBr**

conformer: shape | energy above the lowest (kcal/mol)
1: C2-C3-O4-H10 1°; C3-C5-C6-O7 0°; C5-C6-C8-Br9 61° | 0.00
2: C2-C3-O4-H10 0°; C3-C5-C6-O7 168°; C5-C6-C8-Br9 -71° | 1.20
3: C2-C3-O4-H10 -179°; C3-C5-C6-O7 0°; C5-C6-C8-Br9 -58° | 1.29
4: C2-C3-O4-H10 180°; C3-C5-C6-O7 -180°; C5-C6-C8-Br9 180° | 2.65

**N#C/C(O)=C/C(=O)CS**

1: C2-C3-O4-H10 -180°; C3-C5-C6-O7 1°; C5-C6-C8-S9 -71°; C6-C8-S9-H14 -61°; hydrogen bond O4-H···O7 1.69 Å | 0.00
2: C2-C3-O4-H10 180°; C3-C5-C6-O7 1°; C5-C6-C8-S9 77°; C6-C8-S9-H14 -73°; hydrogen bond O4-H···O7 1.68 Å | 1.10
3: C2-C3-O4-H10 180°; C3-C5-C6-O7 0°; C5-C6-C8-S9 58°; C6-C8-S9-H14 -160°; hydrogen bond O4-H···O7 1.69 Å | 2.11

**N#C/C(O)=C\C(=O)CS**

1: C2-C3-O4-H10 0°; C3-C5-C6-O7 3°; C5-C6-C8-S9 -69°; C6-C8-S9-H14 -60° | 0.00
2: C2-C3-O4-H10 0°; C3-C5-C6-O7 0°; C5-C6-C8-S9 176°; C6-C8-S9-H14 7° | 0.80
3: C2-C3-O4-H10 1°; C3-C5-C6-O7 178°; C5-C6-C8-S9 -76°; C6-C8-S9-H14 -62° | 0.88

**N#C/C(O)=C/C(=O)Cc1ccc(Cl)cc1**

1: C2-C3-O4-H16 -180°; C3-C5-C6-O7 1°; C5-C6-C8-C9 -66°; C6-C8-C9-C10 -68°; hydrogen bond O4-H···O7 1.68 Å | 0.00
2: C2-C3-O4-H16 -180°; C3-C5-C6-O7 -1°; C5-C6-C8-C9 64°; C6-C8-C9-C10 65°; hydrogen bond O4-H···O7 1.68 Å | 0.00
3: C2-C3-O4-H16 -180°; C3-C5-C6-O7 -1°; C5-C6-C8-C9 59°; C6-C8-C9-C10 63°; hydrogen bond O4-H···O7 1.68 Å | 0.04
4: C2-C3-O4-H16 180°; C3-C5-C6-O7 0°; C5-C6-C8-C9 -173°; C6-C8-C9-C10 103°; hydrogen bond O4-H···O7 1.68 Å | 0.93

**N#C/C(O)=C\C(=O)Cc1ccc(Cl)cc1**

1: C2-C3-O4-H16 0°; C3-C5-C6-O7 -1°; C5-C6-C8-C9 67°; C6-C8-C9-C10 63° | 0.00
2: C2-C3-O4-H16 1°; C3-C5-C6-O7 0°; C5-C6-C8-C9 64°; C6-C8-C9-C10 64° | 0.00
3: C2-C3-O4-H16 0°; C3-C5-C6-O7 1°; C5-C6-C8-C9 177°; C6-C8-C9-C10 74° | 1.07
4: C2-C3-O4-H16 179°; C3-C5-C6-O7 -4°; C5-C6-C8-C9 58°; C6-C8-C9-C10 60° | 1.39

**N#C/C(O)=C/C(=O)Cc1ccccc1**

1: C2-C3-O4-H15 -180°; C3-C5-C6-O7 1°; C5-C6-C8-C9 -61°; C6-C8-C9-C10 112°; hydrogen bond O4-H···O7 1.68 Å | 0.00
2: C2-C3-O4-H15 -180°; C3-C5-C6-O7 1°; C5-C6-C8-C9 -67°; C6-C8-C9-C10 112°; hydrogen bond O4-H···O7 1.68 Å | 0.01
3: C2-C3-O4-H15 180°; C3-C5-C6-O7 1°; C5-C6-C8-C9 -59°; C6-C8-C9-C10 108°; hydrogen bond O4-H···O7 1.68 Å | 0.01